Calculated bonds broken and formed (isolated molecules, 298.15 K, bond dissociation enthalpies in kJ/mol, ±2 kJ/mol)

COC(O)(CN)Cc1ccccc1 + hydrogen chloride (Cl) -> COC(O)(CN)Cc1cccc(Cl)c1 + hydrogen ([H][H]): ΔH 60.2 kJ/mol
  broken: C-H in COC(O)(CN)Cc1ccccc1 470.5, Cl-H in hydrogen chloride (Cl) 431.1
  formed: C-Cl in COC(O)(CN)Cc1cccc(Cl)c1 406.0, H-H in hydrogen ([H][H]) 435.4

Nc1nc(C=O)n[nH]1 + chlorine (ClCl) -> Nc1nc(Cl)n[nH]1 + O=CCl: ΔH -97.0 kJ/mol
  broken: C-C in Nc1nc(C=O)n[nH]1 427.7, Cl-Cl in chlorine (ClCl) 242.0
  formed: C-Cl in Nc1nc(Cl)n[nH]1 419.6, C-Cl in O=CCl 347.1

N#CC(O)C=CC(=O)Cc1ccccc1 + hydrogen peroxide (OO) -> N#CC(O)C=CC(=O)O + benzyl alcohol (OCc1ccccc1): ΔH -279.4 kJ/mol
  broken: C-C in N#CC(O)C=CC(=O)Cc1ccccc1 309.5, O-O in hydrogen peroxide (OO) 209.5
  formed: C-O in N#CC(O)C=CC(=O)O 458.2, C-O in benzyl alcohol (OCc1ccccc1) 340.2

CC(=O)Oc1cccc(Br)c1 + hydrogen chloride (Cl) -> chloromethane (CCl) + O=COc1cccc(Br)c1: ΔH 63.4 kJ/mol
  broken: C-C in CC(=O)Oc1cccc(Br)c1 390.8, Cl-H in hydrogen chloride (Cl) 431.1
  formed: C-Cl in chloromethane (CCl) 349.7, C-H in O=COc1cccc(Br)c1 408.8